Conformers (computed, isolated molecules, atoms numbered as in the SMILES, hydrogens last, from a machine-learned potential, ±0.4 kJ/mol)

CO[C@H]1CCC=C[C@H]1[C@@H]1CO1:

| conformer | shape | energy above the lowest (kJ/mol) |
| --- | --- | --- |
| 1 | C1-O2-C3-C4 167°; C7-C8-C9-C10 -76° | 0.0 |
| 2 | C1-O2-C3-C4 75°; C7-C8-C9-C10 -96° | 0.0 |
| 3 | C1-O2-C3-C4 69°; C7-C8-C9-C10 24° | 1.9 |
| 4 | C1-O2-C3-C4 79°; C7-C8-C9-C10 -75° | 8.6 |
| 5 | C1-O2-C3-C4 173°; C7-C8-C9-C10 141° | 11.3 |

O=C(CF)OC(=O)CBr:

| conformer | shape | energy above the lowest (kJ/mol) |
| --- | --- | --- |
| 1 | O1-C2-C3-F4 -4°; O1-C2-O5-C6 -19°; C2-O5-C6-O7 146°; O5-C6-C8-Br9 -49° | 0.0 |
| 2 | O1-C2-C3-F4 -159°; O1-C2-O5-C6 -130°; C2-O5-C6-O7 13°; O5-C6-C8-Br9 -73° | 2.8 |
| 3 | O1-C2-C3-F4 174°; O1-C2-O5-C6 -15°; C2-O5-C6-O7 139°; O5-C6-C8-Br9 -44° | 4.3 |
| 4 | O1-C2-C3-F4 5°; O1-C2-O5-C6 34°; C2-O5-C6-O7 22°; O5-C6-C8-Br9 -68° | 5.7 |
| 5 | O1-C2-C3-F4 -6°; O1-C2-O5-C6 -171°; C2-O5-C6-O7 2°; O5-C6-C8-Br9 -180° | 7.1 |

CCc1cc(C2CC2)nc(C(F)(F)F)c1:

| conformer | shape | energy above the lowest (kJ/mol) |
| --- | --- | --- |
| 1 | C1-C2-C3-C4 -100°; C4-C5-C6-C7 146°; N9-C10-C11-F12 -180° | 0.0 |
| 2 | C1-C2-C3-C4 85°; C4-C5-C6-C7 -145°; N9-C10-C11-F12 55° | 0.2 |
| 3 | C1-C2-C3-C4 -3°; C4-C5-C6-C7 148°; N9-C10-C11-F12 -56° | 2.3 |
| 4 | C1-C2-C3-C4 97°; C4-C5-C6-C7 35°; N9-C10-C11-F12 -60° | 8.0 |

N=C(CCN)OCc1ccc([N+](=O)[O-])cc1:

| conformer | shape | energy above the lowest (kJ/mol) |
| --- | --- | --- |
| 1 | N1-C2-C3-C4 -115°; C2-C3-C4-N5 177°; C3-C4-N5-H22 68°; N1-C2-O6-C7 -2°; C2-O6-C7-C8 -82° | 0.0 |
| 2 | N1-C2-C3-C4 21°; C2-C3-C4-N5 66°; C3-C4-N5-H22 175°; N1-C2-O6-C7 1°; C2-O6-C7-C8 178° | 0.5 |
| 3 | N1-C2-C3-C4 107°; C2-C3-C4-N5 72°; C3-C4-N5-H22 -52°; N1-C2-O6-C7 2°; C2-O6-C7-C8 81° | 1.0 |
| 4 | N1-C2-C3-C4 -118°; C2-C3-C4-N5 -80°; C3-C4-N5-H22 62°; N1-C2-O6-C7 -1°; C2-O6-C7-C8 -178° | 1.2 |
| 5 | N1-C2-C3-C4 -114°; C2-C3-C4-N5 179°; C3-C4-N5-H22 70°; N1-C2-O6-C7 0°; C2-O6-C7-C8 178° | 1.7 |

CC(=O)OC[C@](N)(C#N)B(O)O:

| conformer | shape | energy above the lowest (kJ/mol) |
| --- | --- | --- |
| 1 | C1-C2-O4-C5 178°; C2-O4-C5-C6 -179°; O4-C5-C6-N7 -61°; C5-C6-N7-H18 42°; C5-C6-B10-O11 40°; hydrogen bond O12-H···N7 2.17 Å | 0.0 |
| 2 | C1-C2-O4-C5 -179°; C2-O4-C5-C6 176°; O4-C5-C6-N7 61°; C5-C6-N7-H18 -60°; C5-C6-B10-O11 135° | 8.1 |
| 3 | C1-C2-O4-C5 179°; C2-O4-C5-C6 -174°; O4-C5-C6-N7 -177°; C5-C6-N7-H18 -72°; C5-C6-B10-O11 -60° | 10.1 |
| 4 | C1-C2-O4-C5 176°; C2-O4-C5-C6 -54°; O4-C5-C6-N7 -38°; C5-C6-N7-H18 -78°; C5-C6-B10-O11 -142° | 14.7 |
| 5 | C1-C2-O4-C5 -178°; C2-O4-C5-C6 84°; O4-C5-C6-N7 173°; C5-C6-N7-H18 74°; C5-C6-B10-O11 97° | 19.8 |

CC(=O)N1C[C@H]1/N=C\n1cncc1CCO:

| conformer | shape | energy above the lowest (kJ/mol) |
| --- | --- | --- |
| 1 | C1-C2-N4-C5 -152°; C5-C6-N7-C8 -45°; N7-C8-N9-C10 -40°; C12-C13-C14-C15 105°; C13-C14-C15-O16 70°; hydrogen bond O16-H···O3 2.02 Å | 0.0 |
| 2 | C1-C2-N4-C5 53°; C5-C6-N7-C8 172°; N7-C8-N9-C10 -28°; C12-C13-C14-C15 -96°; C13-C14-C15-O16 -177° | 15.2 |
| 3 | C1-C2-N4-C5 152°; C5-C6-N7-C8 -79°; N7-C8-N9-C10 -8°; C12-C13-C14-C15 -95°; C13-C14-C15-O16 -66° | 16.0 |
| 4 | C1-C2-N4-C5 144°; C5-C6-N7-C8 -121°; N7-C8-N9-C10 34°; C12-C13-C14-C15 -107°; C13-C14-C15-O16 -177° | 17.8 |
| 5 | C1-C2-N4-C5 -172°; C5-C6-N7-C8 -147°; N7-C8-N9-C10 136°; C12-C13-C14-C15 -59°; C13-C14-C15-O16 -178°; hydrogen bond O16-H···O3 2.16 Å | 31.5 |